## Proton affinities (computed, gas phase, 298.15 K, from a machine-learned potential, ±0.5 kcal/mol)

### C=NC(=O)CS

ion formed: atom, proton affinity (kcal/mol)
C=[NH+]C(=O)CS: N, 202.9
C=NC(=[OH+])CS: O, 200.2
C=NC(=O)C[SH2+]: S, 187.2

### C=NC(=O)CS(C)=O

C=NC(=O)CS(C)=[OH+]: O, 214.8
C=[NH+]C(=O)CS(C)=O: N, 214.5

### C=NC(=O)CSC

C=[NH+]C(=O)CSC: N, 205.4
C=NC(=[OH+])CSC: O, 202.8
C=NC(=O)C[SH+]C: S, 200.2

### C=NC(=O)C[N+](=O)[O-]

C=[NH+]C(=O)C[N+](=O)[O-]: N, 198.5
C=NC(=[OH+])C[N+](=O)[O-]: O, 189.7

### CC#CC=NC(C)=O

CC#CC=[NH+]C(C)=O: N, 218.4
CC#CC=NC(C)=[OH+]: O, 207.5

### CC(=O)C=NC(C)=O

CC(=O)C=[NH+]C(C)=O: N, 206.6
CC(=O)C=NC(C)=[OH+]: O, 204.6
CC(=O)N=CC(C)=[OH+]: O, 192.8

### CC(=O)N=CC#N

CC(=O)[NH+]=CC#N: N, 192.9
CC(=[OH+])N=CC#N: O, 188.1
CC(=O)N=CC#[NH+]: N, 178.1

### CC(=O)N=CC(C)(C)C

CC(=O)[NH+]=CC(C)(C)C: N, 219.1
CC(=[OH+])N=CC(C)(C)C: O, 210.1